Calculated electron affinities of radicals (gas phase, 298.15 K, machine-learned potential, ±0.5 kcal/mol)

radical	anion	electron affinity (kcal/mol)
CN(CF)C(=O)[CH]c1ccco1	CN(CF)C(=O)[CH-]c1ccco1	44.6
CN(C[NH])C(=O)CBr	CN(C[NH-])C(=O)CBr	41.8
CN(CN)C(=O)[CH]Br	CN(CN)C(=O)[CH-]Br	46.0
CN(C[NH])C(=O)CC(F)(F)F	CN(C[NH-])C(=O)CC(F)(F)F	43.8
CN(CN)C(=O)[CH]C(F)(F)F	CN(CN)C(=O)[CH-]C(F)(F)F	61.8
CN(C[NH])C(=O)CC(N)=O	CN(C[NH-])C(=O)CC(N)=O	42.8
CN(CN)C(=O)[CH]C(N)=O	CN(CN)C(=O)[CH-]C(N)=O	58.3
CN(CN)C(=O)CC([NH])=O	CN(CN)C(=O)CC([NH-])=O	76.4
CN(C[NH])C(=O)CC1CC1	CN(C[NH-])C(=O)CC1CC1	35.6
CN(CN)C(=O)[CH]C1CC1	CN(CN)C(=O)[CH-]C1CC1	35.4
CN(C[NH])C(=O)CCl	CN(C[NH-])C(=O)CCl	41.2
CN(CN)C(=O)[CH]Cl	CN(CN)C(=O)[CH-]Cl	44.5
CN(C[NH])C(=O)CF	CN(C[NH-])C(=O)CF	38.6
CN(CN)C(=O)[CH]F	CN(CN)C(=O)[CH-]F	37.6
CN(C[NH])C(=O)CO	CN(C[NH-])C(=O)CO	40.3
CN(CN)C(=O)[CH]O	CN(CN)C(=O)[CH-]O	27.3
CN(CN)C(=O)C[O]	CN(CN)C(=O)C[O-]	60.3